Reaction enthalpies from bond strengths, calculated (gas phase, 298.15 K, bond dissociation enthalpies in kcal/mol, machine-learned potential, ±0.6 kcal/mol)

C=Cc1cc(C(C)=O)cc(SC)n1 + CCl (chloromethane) → CSC (dimethyl sulfide) + C=Cc1cc(C(C)=O)cc(Cl)n1
Broken: S-C in C=Cc1cc(C(C)=O)cc(SC)n1 84.6, C-Cl in CCl (chloromethane) 83.6
Formed: S-C in CSC (dimethyl sulfide) 72.8, C-Cl in C=Cc1cc(C(C)=O)cc(Cl)n1 92.5
ΔH = 168.2 - 165.3 = 2.9 kcal/mol

C=Cc1cc(C(C)=O)nc(C2CC2)c1 + C (methane) → CC(C)=O (acetone) + C=Cc1ccnc(C2CC2)c1
Broken: C-C in C=Cc1cc(C(C)=O)nc(C2CC2)c1 94.2, C-H in C (methane) 104.7
Formed: C-C in CC(C)=O (acetone) 84.2, C-H in C=Cc1ccnc(C2CC2)c1 107.1
ΔH = 198.9 - 191.3 = 7.6 kcal/mol